Calculated positions (Å) and forces (meV/Å, ±9), distorted molecules. Atoms in the order of the SMILES, hydrogens last

## C=C/C=C(/C(=O)S(C)(=O)=O)[S@@](C)=O

Energy above the relaxed shape: 3284 meV

{"atoms": ["C", "C", "C", "C", "C", "O", "S", "C", "O", "O", "S", "C", "O", "H", "H", "H", "H", "H", "H", "H", "H", "H", "H"],
 "positions": [[1.578, -3.586, 0.937], [0.96, -2.703, 0.136], [0.433, -1.478, 0.693], [-0.3, -0.121, -0.154], [-0.588, 0.692, 0.884], [-0.413, 0.792, 2.073], [-1.462, 2.079, 0.055], [-1.617, 3.24, 1.37], [-2.769, 1.64, -0.331], [-0.547, 2.602, -0.924], [-0.466, -0.405, -1.737], [1.161, 0.196, -2.218], [-0.552, -1.803, -2.213], [1.686, -3.399, 1.998], [1.986, -4.506, 0.548], [0.837, -2.887, -0.92], [0.499, -1.373, 1.772], [-2.132, 4.087, 0.921], [-2.21, 2.803, 2.166], [-0.631, 3.526, 1.72], [1.909, -0.514, -1.872], [1.311, 1.186, -1.794], [1.154, 0.246, -3.304]],
 "forces": [[145.0, -196.0, 438.0], [-795.0, 1060.0, -249.0], [-1112.0, 2634.0, -2742.0], [5319.0, -9467.0, 6096.0], [-2210.0, 4159.0, 3.0], [509.0, -756.0, 441.0], [-388.0, 861.0, 1062.0], [-151.0, 267.0, -166.0], [-221.0, -41.0, -226.0], [115.0, 21.0, -289.0], [-1228.0, 1456.0, -5094.0], [11.0, 98.0, -243.0], [275.0, -219.0, 942.0], [0.0, -14.0, -8.0], [62.0, -18.0, -38.0], [5.0, 7.0, -4.0], [-331.0, 280.0, -123.0], [1.0, 54.0, 85.0], [4.0, -17.0, -9.0], [13.0, -12.0, -1.0], [-10.0, -54.0, 107.0], [-50.0, -57.0, -8.0], [40.0, -43.0, 25.0]]}

## FCC#CC1CCC1

Energy above the relaxed shape: 251 meV

{"atoms": ["F", "C", "C", "C", "C", "C", "C", "C", "H", "H", "H", "H", "H", "H", "H", "H", "H"],
 "positions": [[-1.045, 3.577, 1.691], [-1.812, 2.282, 1.94], [-1.217, 1.175, 1.203], [-0.736, 0.25, 0.595], [-0.112, -0.821, -0.16], [1.399, -1.101, 0.049], [1.503, -1.394, -1.463], [0.2, -0.59, -1.661], [-2.842, 2.445, 1.626], [-1.792, 2.088, 3.011], [-0.681, -1.743, -0.035], [1.671, -1.885, 0.752], [1.917, -0.181, 0.312], [1.352, -2.451, -1.674], [2.391, -1.05, -1.984], [0.405, 0.463, -1.843], [-0.53, -0.949, -2.384]],
 "forces": [[-1595.0, -2665.0, 527.0], [1133.0, 1479.0, -486.0], [-2.0, 571.0, 142.0], [54.0, -76.0, -62.0], [-25.0, -1.0, 33.0], [7.0, -39.0, 24.0], [-4.0, 13.0, -6.0], [-26.0, -7.0, -34.0], [221.0, 335.0, -74.0], [216.0, 338.0, -75.0], [2.0, 9.0, -1.0], [-10.0, 19.0, -15.0], [12.0, 20.0, 4.0], [-4.0, -13.0, 6.0], [3.0, 2.0, 2.0], [5.0, 7.0, -1.0], [15.0, 7.0, 15.0]]}

## COCCN=O

Energy above the relaxed shape: 5812 meV

{"atoms": ["C", "O", "C", "C", "N", "O", "H", "H", "H", "H", "H", "H", "H"],
 "positions": [[-0.523, 1.731, 0.76], [0.099, 0.631, 0.686], [-0.478, -0.068, -0.213], [0.327, -1.395, -0.544], [1.753, -1.151, -0.899], [2.553, -1.64, -0.471], [0.089, 1.969, 1.785], [-1.531, 1.579, 1.25], [-0.355, 2.398, 0.21], [-0.351, 0.296, -1.232], [-1.601, -0.346, -0.161], [0.145, -2.051, 0.383], [-0.236, -2.076, -1.134]],
 "forces": [[-3243.0, -2717.0, 16056.0], [4026.0, -4822.0, 529.0], [-1060.0, -6491.0, -7081.0], [-2523.0, -1632.0, 5377.0], [-17183.0, 12870.0, -11682.0], [17271.0, -11898.0, 10536.0], [-1769.0, 1712.0, -1588.0], [331.0, 610.0, -1424.0], [1855.0, 9414.0, -8919.0], [-502.0, 1539.0, -283.0], [1549.0, 547.0, 741.0], [1294.0, 730.0, -281.0], [-48.0, 139.0, -1983.0]]}

## COC(CN)(OC)C(N)=O

Energy above the relaxed shape: 453 meV

{"atoms": ["C", "O", "C", "C", "N", "O", "C", "C", "N", "O", "H", "H", "H", "H", "H", "H", "H", "H", "H", "H", "H", "H"],
 "positions": [[-2.108, 0.28, -0.69], [-1.049, -0.691, -0.405], [0.126, -0.052, -0.039], [1.117, -1.234, 0.08], [1.299, -2.068, -1.024], [0.009, 0.702, 1.132], [-0.39, -0.029, 2.292], [0.653, 0.912, -1.127], [1.092, 2.107, -0.667], [0.636, 0.598, -2.317], [-2.284, 0.966, 0.113], [-2.954, -0.324, -0.9], [-1.845, 0.857, -1.629], [2.136, -0.804, 0.381], [0.79, -1.818, 0.988], [1.54, -1.479, -1.861], [0.468, -2.512, -1.22], [0.377, -0.573, 2.75], [-0.801, 0.741, 2.992], [-1.206, -0.669, 2.045], [1.445, 2.785, -1.348], [1.056, 2.343, 0.291]],
 "forces": [[1465.0, -310.0, -1671.0], [-1198.0, 1657.0, -81.0], [858.0, -962.0, -556.0], [1607.0, 1302.0, 3059.0], [2333.0, 1117.0, -1720.0], [190.0, -133.0, 442.0], [-1560.0, 2134.0, -6.0], [-590.0, 182.0, -596.0], [457.0, 287.0, -1580.0], [212.0, 219.0, 992.0], [14.0, 177.0, 577.0], [-860.0, -338.0, -55.0], [-218.0, -614.0, 1058.0], [-1285.0, -353.0, -310.0], [215.0, 356.0, -1028.0], [-407.0, -934.0, 1083.0], [-2142.0, -1217.0, -751.0], [1281.0, -639.0, 543.0], [552.0, -645.0, -462.0], [-531.0, -653.0, -203.0], [-281.0, -649.0, 549.0], [-113.0, 15.0, 713.0]]}

## C#CCCC(=N)OCC(F)(F)F

Energy above the relaxed shape: 1150 meV

{"atoms": ["C", "C", "C", "C", "C", "N", "O", "C", "C", "F", "F", "F", "H", "H", "H", "H", "H", "H", "H", "H"],
 "positions": [[1.987, 2.375, 1.328], [1.649, 1.221, 1.549], [1.206, -0.041, 1.76], [-0.301, -0.191, 1.806], [-0.937, 0.153, 0.539], [-1.745, 1.057, 0.188], [-0.42, -0.705, -0.488], [-0.899, -0.426, -1.694], [-0.228, -1.386, -2.643], [-0.603, -1.154, -3.873], [1.057, -1.254, -2.592], [-0.534, -2.69, -2.422], [2.256, 3.35, 1.066], [1.678, -0.794, 1.16], [1.586, -0.462, 2.857], [-0.754, 0.441, 2.574], [-0.584, -1.16, 2.091], [-1.988, 1.6, 1.082], [-1.95, -0.495, -1.798], [-0.595, 0.621, -2.124]],
 "forces": [[-697.0, -2147.0, 335.0], [1845.0, 5389.0, -1110.0], [-103.0, -4937.0, 4421.0], [-359.0, 1196.0, 641.0], [654.0, -965.0, -2680.0], [-461.0, 917.0, 2228.0], [-41.0, 884.0, 4195.0], [789.0, 1926.0, -3790.0], [-1362.0, -904.0, 411.0], [-592.0, 535.0, -1463.0], [1945.0, -69.0, 233.0], [152.0, 414.0, 430.0], [228.0, 635.0, -71.0], [1.0, -187.0, -900.0], [-834.0, 1284.0, -2300.0], [343.0, 228.0, 0.0], [-142.0, -1609.0, 146.0], [312.0, -835.0, -1784.0], [-1181.0, -156.0, 40.0], [-500.0, -1598.0, 1019.0]]}

## C=CO[C@@H](/C=C\[SiH3])C(=O)O

Energy above the relaxed shape: 6024 meV

{"atoms": ["C", "C", "O", "C", "C", "C", "Si", "C", "O", "O", "H", "H", "H", "H", "H", "H", "H", "H", "H", "H"],
 "positions": [[-0.552, -2.727, 0.111], [0.465, -1.973, -0.097], [0.47, -0.599, -0.053], [-0.519, 0.124, 0.627], [-0.345, 1.381, 0.872], [0.945, 2.16, 0.462], [2.419, 1.393, -0.392], [-1.824, -0.057, -0.371], [-2.927, 0.171, 0.083], [-1.516, 0.217, -1.58], [-1.867, -2.364, 0.518], [-0.746, -3.882, -0.175], [1.332, -2.355, -0.543], [-1.114, -0.487, 1.471], [-1.053, 1.937, 1.583], [0.855, 3.088, 0.938], [3.201, 2.518, -0.26], [1.987, 0.873, -1.507], [3.17, 0.242, 0.752], [-2.185, 0.513, -2.18]],
 "forces": [[-8048.0, -3965.0, 1095.0], [88.0, 2480.0, -577.0], [1883.0, 333.0, 1082.0], [-5520.0, -11711.0, -1814.0], [5987.0, 11547.0, 1303.0], [-5579.0, -4570.0, 1467.0], [436.0, -1044.0, 6765.0], [-1473.0, 3744.0, 2775.0], [-62.0, -1335.0, 106.0], [2716.0, -706.0, -2641.0], [4482.0, -615.0, -1144.0], [1425.0, 2944.0, 828.0], [1295.0, -229.0, -359.0], [2126.0, 1063.0, -930.0], [984.0, -1017.0, -1444.0], [485.0, 1461.0, 254.0], [1876.0, 1625.0, -708.0], [-806.0, -1692.0, -4095.0], [-1122.0, 1675.0, -2054.0], [-1170.0, 11.0, 92.0]]}

## C=C(C)[C@@H]1N[C@H]1C(F)(F)F

Energy above the relaxed shape: 713 meV

{"atoms": ["C", "C", "C", "C", "N", "C", "C", "F", "F", "F", "H", "H", "H", "H", "H", "H", "H", "H"],
 "positions": [[-2.244, -0.678, 0.291], [-1.079, -0.715, -0.356], [-0.944, -1.04, -1.813], [0.201, -0.414, 0.336], [0.144, 0.134, 1.694], [0.599, 0.99, 0.603], [2.04, 1.378, 0.525], [2.756, 0.496, 0.842], [2.375, 1.742, -0.717], [2.314, 2.412, 1.328], [-3.171, -0.885, -0.226], [-2.28, -0.434, 1.342], [-0.293, -1.904, -1.959], [-0.493, -0.206, -2.353], [-1.911, -1.258, -2.258], [1.02, -1.091, 0.119], [0.942, -0.2, 2.225], [-0.073, 1.792, 0.335]],
 "forces": [[15.0, -3.0, -18.0], [-31.0, -42.0, 13.0], [15.0, 21.0, -2.0], [30.0, 85.0, -20.0], [61.0, 0.0, 41.0], [-567.0, 490.0, -211.0], [-5337.0, 5692.0, -2052.0], [6339.0, -7955.0, 2828.0], [-168.0, 683.0, -946.0], [-219.0, 1139.0, 339.0], [13.0, 8.0, 0.0], [-4.0, -2.0, 8.0], [-4.0, -5.0, -4.0], [6.0, -3.0, 0.0], [-12.0, -5.0, -1.0], [-4.0, -32.0, -11.0], [-30.0, -13.0, 24.0], [-103.0, -60.0, 12.0]]}

## CC(=O)/C=C/C=C\C=C/CC(=O)O

Energy above the relaxed shape: 5891 meV

{"atoms": ["C", "C", "O", "C", "C", "C", "C", "C", "C", "C", "C", "O", "O", "H", "H", "H", "H", "H", "H", "H", "H", "H", "H", "H", "H"],
 "positions": [[0.738, -4.418, -0.428], [2.042, -3.709, -0.705], [3.08, -4.618, -0.921], [2.27, -2.411, -0.628], [1.225, -1.477, -0.463], [1.65, -0.103, -0.294], [0.493, 0.899, -0.209], [-0.809, 0.669, 0.206], [-1.648, 1.57, 0.388], [-1.365, 3.138, 0.274], [-2.339, 3.98, 1.1], [-3.565, 3.444, 1.465], [-2.071, 5.25, 0.954], [-0.109, -4.115, -1.186], [0.81, -5.488, -0.395], [0.391, -4.058, 0.582], [3.485, -2.09, -0.861], [0.341, -1.805, -0.264], [2.522, 0.224, -0.703], [1.082, 1.991, -0.162], [-1.144, -0.365, 0.156], [-2.708, 1.39, 0.375], [-1.2, 3.463, -0.733], [-0.355, 3.373, 0.858], [-2.84, 5.654, 1.552]],
 "forces": [[-2177.0, 2229.0, -169.0], [3441.0, -10499.0, -937.0], [-4037.0, 4379.0, 759.0], [2620.0, 6177.0, -994.0], [9032.0, 1375.0, -235.0], [-8547.0, 1082.0, -375.0], [8932.0, 592.0, 657.0], [3174.0, -5235.0, -1391.0], [-5080.0, 7574.0, -2.0], [2164.0, -1756.0, 4034.0], [-6439.0, -4841.0, -2091.0], [6895.0, 3609.0, -974.0], [-2805.0, 1561.0, 3320.0], [1602.0, -524.0, 1352.0], [411.0, -261.0, -199.0], [73.0, -407.0, -882.0], [-3836.0, -731.0, 860.0], [-5398.0, -1686.0, 1003.0], [2497.0, 780.0, -550.0], [-2424.0, -2547.0, -252.0], [-17.0, 86.0, 234.0], [-213.0, -250.0, 652.0], [-350.0, 429.0, -494.0], [-1636.0, -613.0, -1423.0], [2117.0, -523.0, -1904.0]]}